Enthalpies of homolysis (computed, isolated molecules, 298.15 K, ±0.5 kcal/mol)

CC#CCOCOCC(C)=O

bond: radicals formed, enthalpy of homolysis (kcal/mol)
C-C: [CH3] (methyl radical) + [C]#CCOCOCC(C)=O, 126.0
C-C: [C]#CC + [CH2]OCOCC(C)=O, 120.1
C-H: CC#CCO[CH]OCC(C)=O + [H] (hydrogen atom), 97.1
C-H: [CH2]C(=O)COCOCC#CC + [H] (hydrogen atom), 95.6
C-H: [CH2]C#CCOCOCC(C)=O + [H] (hydrogen atom), 91.2
C-O: CC#CC[O] + [CH2]OCC(C)=O, 90.1
C-O: [CH2]OCC#CC + CC(=O)C[O], 88.6
C-H: CC#C[CH]OCOCC(C)=O + [H] (hydrogen atom), 86.3
C-H: CC#CCOCO[CH]C(C)=O + [H] (hydrogen atom), 84.7
C-C: CC#CCOCOC[C]=O + [CH3] (methyl radical), 84.5
C-C: [CH2]OCOCC#CC + C[C]=O (acetyl radical), 79.5
C-O: CC#CCOC[O] + [CH2]C(C)=O, 77.6
C-O: [CH2]C#CC + CC(=O)COC[O], 71.1

CC#CCOCOCCC

C-C: [CH3] (methyl radical) + [C]#CCOCOCCC, 125.6
C-C: [C]#CC + [CH2]OCOCCC, 119.9
C-H: [CH2]CCOCOCC#CC + [H] (hydrogen atom), 101.7
C-H: CC#CCOCOC[CH]C + [H] (hydrogen atom), 100.0
C-H: CC#CCO[CH]OCCC + [H] (hydrogen atom), 98.1
C-H: CC#CCOCO[CH]CC + [H] (hydrogen atom), 96.3
C-H: [CH2]C#CCOCOCCC + [H] (hydrogen atom), 91.2
C-C: [CH2]COCOCC#CC + [CH3] (methyl radical), 90.5
C-O: CC#CC[O] + [CH2]OCCC, 89.8
C-O: [CH2]OCC#CC + CCC[O], 89.6
C-C: [CH2]OCOCC#CC + [CH2]C (ethyl radical), 87.1
C-H: CC#C[CH]OCOCCC + [H] (hydrogen atom), 85.8
C-O: CC#CCOC[O] + [CH2]CC, 85.4
C-O: [CH2]C#CC + CCCOC[O], 71.9

CC#CCOCOCCC(C)=O

C-C: [CH3] (methyl radical) + [C]#CCOCOCCC(C)=O, 126.3
C-C: [C]#CC + [CH2]OCOCCC(C)=O, 119.9
C-H: CC#CCO[CH]OCCC(C)=O + [H] (hydrogen atom), 98.1
C-H: [CH2]C(=O)CCOCOCC#CC + [H] (hydrogen atom), 96.8
C-H: CC#CCOCO[CH]CC(C)=O + [H] (hydrogen atom), 95.7
C-H: CC#CCOCOC[CH]C(C)=O + [H] (hydrogen atom), 94.0
C-H: [CH2]C#CCOCOCCC(C)=O + [H] (hydrogen atom), 91.2
C-O: [CH2]OCC#CC + CC(=O)CC[O], 90.3
C-O: CC#CC[O] + [CH2]OCCC(C)=O, 90.3
C-C: CC#CCOCOCC[C]=O + [CH3] (methyl radical), 85.4
C-O: CC#CCOC[O] + [CH2]CC(C)=O, 85.4
C-H: CC#C[CH]OCOCCC(C)=O + [H] (hydrogen atom), 85.0
C-C: [CH2]COCOCC#CC + C[C]=O (acetyl radical), 84.6
C-C: [CH2]OCOCC#CC + [CH2]C(C)=O, 82.4
C-O: [CH2]C#CC + CC(=O)CCOC[O], 71.6

CC#CCOCOCP(C)C

C-C: [CH3] (methyl radical) + [C]#CCOCOCP(C)C, 125.8
C-C: [C]#CC + [CH2]OCOCP(C)C, 120.1
C-H: [CH2]P(C)COCOCC#CC + [H] (hydrogen atom), 98.3
C-H: CC#CCO[CH]OCP(C)C + [H] (hydrogen atom), 98.0
C-H: CC#CCOCO[CH]P(C)C + [H] (hydrogen atom), 92.6
C-H: [CH2]C#CCOCOCP(C)C + [H] (hydrogen atom), 91.3
C-O: CC#CC[O] + [CH2]OCP(C)C, 90.2
C-H: CC#C[CH]OCOCP(C)C + [H] (hydrogen atom), 86.2
C-O: [CH2]OCC#CC + CP(C)C[O], 82.2
C-O: CC#CCOC[O] + [CH2]P(C)C, 78.6
C-P: CC#CCOCOC[P]C + [CH3] (methyl radical), 76.0
C-O: [CH2]C#CC + CP(C)COC[O], 72.1
C-P: [CH2]OCOCC#CC + C[P]C, 69.4

CC(=O)CCOCOCC(=O)O

O-H: CC(=O)CCOCOCC([O])=O + [H] (hydrogen atom), 109.7
C-O: CC(=O)CCOCOC[C]=O + [OH] (hydroxyl radical), 108.8
C-H: CC(=O)C[CH]OCOCC(=O)O + [H] (hydrogen atom), 98.2
C-H: CC(=O)CCO[CH]OCC(=O)O + [H] (hydrogen atom), 97.0
C-H: [CH2]C(=O)CCOCOCC(=O)O + [H] (hydrogen atom), 96.5
C-H: CC(=O)[CH]COCOCC(=O)O + [H] (hydrogen atom), 94.1
C-O: CC(=O)CC[O] + [CH2]OCC(=O)O, 90.7
C-O: [CH2]OCCC(C)=O + [O]CC(=O)O, 90.2
C-C: [CH2]OCOCCC(C)=O + O=[C]O, 87.5
C-H: CC(=O)CCOCO[CH]C(=O)O + [H] (hydrogen atom), 86.3
C-O: [CH2]CC(C)=O + [O]COCC(=O)O, 84.5
C-C: [CH3] (methyl radical) + O=[C]CCOCOCC(=O)O, 84.5
C-C: C[C]=O (acetyl radical) + [CH2]COCOCC(=O)O, 84.2
C-C: [CH2]C(C)=O + [CH2]OCOCC(=O)O, 82.1
C-O: CC(=O)CCOC[O] + [CH2]C(=O)O, 78.4

CC(=O)COCOCOc1ccccc1

C-H: CC(=O)COCOCOc1cc[c]cc1 + [H] (hydrogen atom), 113.5
C-H: CC(=O)COCOCOc1[c]cccc1 + [H] (hydrogen atom), 113.2
C-H: CC(=O)COCOCOc1c[c]ccc1 + [H] (hydrogen atom), 112.4
C-O: CC(=O)COCOC[O] + [c]1ccccc1 (phenyl radical), 99.4
C-H: CC(=O)COCO[CH]Oc1ccccc1 + [H] (hydrogen atom), 99.1
C-H: CC(=O)CO[CH]OCOc1ccccc1 + [H] (hydrogen atom), 97.2
C-H: [CH2]C(=O)COCOCOc1ccccc1 + [H] (hydrogen atom), 95.7
C-O: [CH2]OCC(C)=O + [O]COc1ccccc1, 89.0
C-O: CC(=O)C[O] + [CH2]OCOc1ccccc1, 88.7
C-O: CC(=O)COC[O] + [CH2]Oc1ccccc1, 87.6
C-H: CC(=O)[CH]OCOCOc1ccccc1 + [H] (hydrogen atom), 85.5
C-C: [CH3] (methyl radical) + O=[C]COCOCOc1ccccc1, 84.4
C-C: C[C]=O (acetyl radical) + [CH2]OCOCOc1ccccc1, 79.8
C-O: [CH2]C(C)=O + [O]COCOc1ccccc1, 77.6
C-O: [CH2]OCOCC(C)=O + [O]c1ccccc1 (phenoxy radical), 69.8